Calculated conformers (isolated molecules, atoms numbered as in the SMILES, hydrogens last, ±0.4 kJ/mol)

**CCO[C@H]1C[C@H](/C=N/O)C[C@]2(S(N)(=O)=O)NCCC[C@@]12O**

{"conformer": "1", "shape": "C1-C2-O3-C4 -79°; C2-O3-C4-C5 130°; C5-C6-C7-N8 -1°; C7-N8-O9-H32 179°; C10-C11-S12-N13 39°; O3 on C4 axial; C7 on C6 equatorial; S12 on C11 axial; N16 on C11 equatorial; C19 on C20 equatorial; O21 on C20 axial; C10 on C11 equatorial; S12 on C11 axial; O21 on C20 axial; C4 on C20 equatorial; hydrogen bond N13-H···O3 2.13 Å; hydrogen bond O21-H···N16 2.12 Å", "energy_above_the_lowest_kj_per_mol": 0.0}
{"conformer": "2", "shape": "C1-C2-O3-C4 169°; C2-O3-C4-C5 57°; C5-C6-C7-N8 -2°; C7-N8-O9-H32 180°; C10-C11-S12-N13 -78°; O3 on C4 axial; C7 on C6 equatorial; S12 on C11 axial; N16 on C11 equatorial; C19 on C20 equatorial; O21 on C20 axial; C10 on C11 equatorial; S12 on C11 axial; O21 on C20 axial; C4 on C20 equatorial; hydrogen bond O21-H···N16 2.13 Å", "energy_above_the_lowest_kj_per_mol": 2.4}
{"conformer": "3", "shape": "C1-C2-O3-C4 75°; C2-O3-C4-C5 72°; C5-C6-C7-N8 -123°; C7-N8-O9-H32 -180°; C10-C11-S12-N13 -77°; O3 on C4 axial; C7 on C6 equatorial; S12 on C11 axial; N16 on C11 equatorial; C19 on C20 equatorial; O21 on C20 axial; C10 on C11 equatorial; S12 on C11 axial; O21 on C20 axial; C4 on C20 equatorial; hydrogen bond O21-H···N16 2.11 Å", "energy_above_the_lowest_kj_per_mol": 7.6}
{"conformer": "4", "shape": "C1-C2-O3-C4 -71°; C2-O3-C4-C5 110°; C5-C6-C7-N8 -123°; C7-N8-O9-H32 179°; C10-C11-S12-N13 154°; O3 on C4 axial; C7 on C6 equatorial; S12 on C11 axial; N16 on C11 equatorial; C19 on C20 equatorial; O21 on C20 axial; C10 on C11 equatorial; S12 on C11 axial; O21 on C20 axial; C4 on C20 equatorial; hydrogen bond O21-H···N16 2.12 Å", "energy_above_the_lowest_kj_per_mol": 12.6}
{"conformer": "5", "shape": "C1-C2-O3-C4 -70°; C2-O3-C4-C5 108°; C5-C6-C7-N8 118°; C7-N8-O9-H32 -179°; C10-C11-S12-N13 154°; O3 on C4 axial; C7 on C6 equatorial; S12 on C11 axial; N16 on C11 equatorial; C19 on C20 equatorial; O21 on C20 axial; C10 on C11 equatorial; S12 on C11 axial; O21 on C20 axial; C4 on C20 equatorial; hydrogen bond O21-H···N16 2.13 Å", "energy_above_the_lowest_kj_per_mol": 13.7}

**CCO[C@H]1C[C@H](/C=N\O)C[C@]2(S(N)(=O)=O)NCCC[C@]12O**

{"conformer": "1", "shape": "C1-C2-O3-C4 63°; C2-O3-C4-C5 51°; C5-C6-C7-N8 -64°; C7-N8-O9-H32 -180°; C10-C11-S12-N13 -68°; O3 on C4 axial; C7 on C6 equatorial; S12 on C11 axial; N16 on C11 equatorial; C19 on C20 axial; O21 on C20 equatorial; C10 on C11 axial; S12 on C11 equatorial; O21 on C20 axial; C4 on C20 equatorial; hydrogen bond O21-H···O14 2.11 Å", "energy_above_the_lowest_kj_per_mol": 0.0}
{"conformer": "2", "shape": "C1-C2-O3-C4 -174°; C2-O3-C4-C5 87°; C5-C6-C7-N8 -52°; C7-N8-O9-H32 -179°; C10-C11-S12-N13 -179°; hydrogen bond O21-H···O3 2.00 Å", "energy_above_the_lowest_kj_per_mol": 5.0}
{"conformer": "3", "shape": "C1-C2-O3-C4 -176°; C2-O3-C4-C5 84°; C5-C6-C7-N8 161°; C7-N8-O9-H32 -178°; C10-C11-S12-N13 -179°; hydrogen bond O21-H···O3 2.00 Å", "energy_above_the_lowest_kj_per_mol": 5.4}
{"conformer": "4", "shape": "C1-C2-O3-C4 -177°; C2-O3-C4-C5 86°; C5-C6-C7-N8 -53°; C7-N8-O9-H32 -179°; C10-C11-S12-N13 67°; hydrogen bond O21-H···O3 2.11 Å", "energy_above_the_lowest_kj_per_mol": 8.6}
{"conformer": "5", "shape": "C1-C2-O3-C4 83°; C2-O3-C4-C5 90°; C5-C6-C7-N8 -53°; C7-N8-O9-H32 -178°; C10-C11-S12-N13 68°; hydrogen bond O21-H···O3 2.10 Å", "energy_above_the_lowest_kj_per_mol": 10.7}

**CC(=O)CCC(N)=O**

{"conformer": "1", "shape": "C1-C2-C4-C5 175°; C2-C4-C5-C6 -77°; C4-C5-C6-N7 94°; C5-C6-N7-H16 -18°; hydrogen bond N7-H···O3 2.19 Å", "energy_above_the_lowest_kj_per_mol": 0.0}
{"conformer": "2", "shape": "C1-C2-C4-C5 149°; C2-C4-C5-C6 -65°; C4-C5-C6-N7 172°; C5-C6-N7-H16 -16°", "energy_above_the_lowest_kj_per_mol": 1.2}
{"conformer": "3", "shape": "C1-C2-C4-C5 -180°; C2-C4-C5-C6 180°; C4-C5-C6-N7 180°; C5-C6-N7-H16 -2°", "energy_above_the_lowest_kj_per_mol": 6.3}

**C=C[C@H](C#CC)C[C@H](C=C)[C@H]1CO1**

{"conformer": "1", "shape": "C1-C2-C3-C4 -124°; C2-C3-C7-C8 -176°; C3-C7-C8-C9 -172°; C7-C8-C9-C10 120°; C7-C8-C11-C12 -148°", "energy_above_the_lowest_kj_per_mol": 0.0}
{"conformer": "2", "shape": "C1-C2-C3-C4 3°; C2-C3-C7-C8 180°; C3-C7-C8-C9 -179°; C7-C8-C9-C10 1°; C7-C8-C11-C12 89°", "energy_above_the_lowest_kj_per_mol": 2.3}
{"conformer": "3", "shape": "C1-C2-C3-C4 -124°; C2-C3-C7-C8 -66°; C3-C7-C8-C9 -71°; C7-C8-C9-C10 -9°; C7-C8-C11-C12 93°", "energy_above_the_lowest_kj_per_mol": 3.3}
{"conformer": "4", "shape": "C1-C2-C3-C4 -6°; C2-C3-C7-C8 71°; C3-C7-C8-C9 -75°; C7-C8-C9-C10 131°; C7-C8-C11-C12 -141°", "energy_above_the_lowest_kj_per_mol": 5.6}
{"conformer": "5", "shape": "C1-C2-C3-C4 -122°; C2-C3-C7-C8 -163°; C3-C7-C8-C9 59°; C7-C8-C9-C10 -132°; C7-C8-C11-C12 -139°", "energy_above_the_lowest_kj_per_mol": 6.7}